# Bond dissociation enthalpy by substituent (computed, isolated molecules, 298.15 K, ±2 kJ/mol)

substituent: molecule; product; bond dissociation enthalpy (kJ/mol)
H: C=C=CCS(C)=O; C=C=C[CH]S(C)=O + [H]; 365.8
4-methoxyphenyl: COc1ccc(C=C=CCS(C)=O)cc1; COc1ccc(C=C=C[CH]S(C)=O)cc1 + [H]; 367.1
propynyl: CC#CC=C=CCS(C)=O; CC#CC=C=C[CH]S(C)=O + [H]; 368.6
ethynyl: C#CC=C=CCS(C)=O; C#CC=C=C[CH]S(C)=O + [H]; 369.4
methoxycarbonyl: COC(=O)C=C=CCS(C)=O; COC(=O)C=C=C[CH]S(C)=O + [H]; 370.9
4-nitrophenyl: CS(=O)CC=C=Cc1ccc([N+](=O)[O-])cc1; CS(=O)[CH]C=C=Cc1ccc([N+](=O)[O-])cc1 + [H]; 371.7

2-furyl: O=C(O)CNC(=O)Nc1ccco1; O=C(O)CNC(=O)[N]c1ccco1 + [H]; 336.3
dimethylamino: CN(C)NC(=O)NCC(=O)O; CN(C)[N]C(=O)NCC(=O)O + [H]; 353.5
vinyl: C=CNC(=O)NCC(=O)O; C=C[N]C(=O)NCC(=O)O + [H]; 375.9
4-(trifluoromethyl)phenyl: O=C(O)CNC(=O)Nc1ccc(C(F)(F)F)cc1; O=C(O)CNC(=O)[N]c1ccc(C(F)(F)F)cc1 + [H]; 392.3
propargyl: C#CCNC(=O)NCC(=O)O; C#CC[N]C(=O)NCC(=O)O + [H]; 430.3
benzyl: O=C(O)CNC(=O)NCc1ccccc1; O=C(O)CNC(=O)[N]Cc1ccccc1 + [H]; 430.3
2-hydroxyethyl: O=C(O)CNC(=O)NCCO; O=C(O)CNC(=O)[N]CCO + [H]; 430.8
aminomethyl: NCNC(=O)NCC(=O)O; NC[N]C(=O)NCC(=O)O + [H]; 431.4
cyanomethyl: N#CCNC(=O)NCC(=O)O; N#CC[N]C(=O)NCC(=O)O + [H]; 431.8
hydroxymethyl: O=C(O)CNC(=O)NCO; O=C(O)CNC(=O)[N]CO + [H]; 436.8
fluoromethyl: O=C(O)CNC(=O)NCF; O=C(O)CNC(=O)[N]CF + [H]; 440.1
methoxymethyl: COCNC(=O)NCC(=O)O; COC[N]C(=O)NCC(=O)O + [H]; 444.9
H: NC(=O)NCC(=O)O; [NH]C(=O)NCC(=O)O + [H]; 453.3
difluoromethyl: O=C(O)CNC(=O)NC(F)F; O=C(O)CNC(=O)[N]C(F)F + [H]; 456.6
dihydroxyboryl: O=C(O)CNC(=O)NB(O)O; O=C(O)CNC(=O)[N]B(O)O + [H]; 489.4